Bonds broken and formed (calculated, isolated molecules, 298.15 K, bond dissociation enthalpies in kJ/mol, from a machine-learned potential, ±2 kJ/mol)

CC(=O)OC1CC(S)CO1 + hydrogen fluoride (F) -> CC(=O)OC1CC(F)CO1 + hydrogen sulfide (S): ΔH 23.0 kJ/mol
  broken: C-S in CC(=O)OC1CC(S)CO1 302.5, F-H in hydrogen fluoride (F) 570.3
  formed: C-F in CC(=O)OC1CC(F)CO1 469.3, S-H in hydrogen sulfide (S) 380.5

CSC1CCN([N+](=O)[O-])C1 + hydrogen ([H][H]) -> O=[N+]([O-])N1CCCC1 + methanethiol (CS): ΔH -40.5 kJ/mol
  broken: C-S in CSC1CCN([N+](=O)[O-])C1 296.4, H-H in hydrogen ([H][H]) 435.4
  formed: C-H in O=[N+]([O-])N1CCCC1 412.0, S-H in methanethiol (CS) 360.3